**Calculated enthalpies of isomers of C9H14O3 (gas phase, 298.15 K, ±0.2 kcal/mol)**

| isomer | relative enthalpy (kcal/mol) |
| --- | --- |
| C=CO[C@H](/C=C/CO)CC(C)=O | 0.0 |
| C=CO[C@H](/C=C\CO)CC(C)=O | 0.2 |